## Conformers, calculated (isolated molecules, atoms numbered as in the SMILES, hydrogens last, machine-learned potential, ±0.4 kJ/mol)

### NC[C@@]1(C=O)NCOC[C@@H]1C(=O)O

conformer  shape                                                                                                                                                                                            relative energy (kJ/mol)
1          H14-N1-C2-C3 -60°; N1-C2-C3-C4 75°; C2-C3-C4-O5 -71°; C9-C10-C11-O12 -117°; C10-C11-O13-H25 -179°; C2 on C3 axial; C4 on C3 equatorial; C11 on C10 axial; hydrogen bond N1-H···O5 2.29 Å         0.00
2          H14-N1-C2-C3 -90°; N1-C2-C3-C4 -179°; C2-C3-C4-O5 -98°; C9-C10-C11-O12 3°; C10-C11-O13-H25 -179°; C2 on C3 equatorial; C4 on C3 axial; C11 on C10 equatorial                                     2.22
3          H14-N1-C2-C3 -163°; N1-C2-C3-C4 30°; C2-C3-C4-O5 -120°; C9-C10-C11-O12 -179°; C10-C11-O13-H25 179°; C2 on C3 equatorial; C4 on C3 axial; C11 on C10 equatorial; hydrogen bond N1-H···O12 2.06 Å  9.85
4          H14-N1-C2-C3 173°; N1-C2-C3-C4 169°; C2-C3-C4-O5 87°; C9-C10-C11-O12 -20°; C10-C11-O13-H25 9°; hydrogen bond O13-H···N1 1.84 Å                                                                   11.56
5          H14-N1-C2-C3 -79°; N1-C2-C3-C4 63°; C2-C3-C4-O5 -7°; C9-C10-C11-O12 -4°; C10-C11-O13-H25 12°; hydrogen bond N1-H···O5 2.28 Å; hydrogen bond O13-H···N1 1.68 Å                                    11.87

### NC[C@@]1(C=O)NCOC[C@H]1C(=O)O

conformer  shape                                                                                                                                                                                                                                                       relative energy (kJ/mol)
1          H14-N1-C2-C3 143°; N1-C2-C3-C4 -161°; C2-C3-C4-O5 -107°; C9-C10-C11-O12 -150°; C10-C11-O13-H25 3°; C2 on C3 equatorial; C4 on C3 axial; C11 on C10 axial; hydrogen bond N1-H···O12 2.27 Å; hydrogen bond N6-H···N1 2.20 Å; hydrogen bond O13-H···O8 1.81 Å  0.00
2          H14-N1-C2-C3 75°; N1-C2-C3-C4 -62°; C2-C3-C4-O5 142°; C9-C10-C11-O12 14°; C10-C11-O13-H25 180°; C2 on C3 axial; C4 on C3 equatorial; C11 on C10 equatorial                                                                                                  13.31
3          H14-N1-C2-C3 134°; N1-C2-C3-C4 -163°; C2-C3-C4-O5 -101°; C9-C10-C11-O12 19°; C10-C11-O13-H25 175°; C2 on C3 equatorial; C4 on C3 axial; C11 on C10 axial                                                                                                    17.07
4          H14-N1-C2-C3 -163°; N1-C2-C3-C4 163°; C2-C3-C4-O5 135°; C9-C10-C11-O12 162°; C10-C11-O13-H25 -177°; C2 on C3 axial; C4 on C3 equatorial; C11 on C10 equatorial; hydrogen bond N6-H···O5 2.12 Å                                                              23.28
5          H14-N1-C2-C3 70°; N1-C2-C3-C4 68°; C2-C3-C4-O5 145°; C9-C10-C11-O12 11°; C10-C11-O13-H25 178°; C2 on C3 axial; C4 on C3 equatorial; C11 on C10 equatorial                                                                                                   25.85

### CN(C)C(=O)CBr

conformer  shape                               relative energy (kJ/mol)
1          C1-N2-C4-O5 172°; N2-C4-C6-Br7 76°  0.00
2          C1-N2-C4-O5 7°; N2-C4-C6-Br7 -178°  11.50